**Calculated reaction enthalpies from bond strengths (gas phase, 298.15 K, bond dissociation enthalpies in kJ/mol, ±2 kJ/mol)**

CC(CCl)N=[N+]=[N-] + CCl -> CC(Cl)C(C)N=[N+]=[N-] + Cl: ΔH -44 kJ/mol
  broken: C-H in CC(CCl)N=[N+]=[N-] 409, C-Cl in CCl 350
  formed: C-C in CC(Cl)C(C)N=[N+]=[N-] 372, H-Cl in Cl 431

CSCC(F)F + Cl -> FC(F)CCl + CS: ΔH 33 kJ/mol
  broken: C-S in CSCC(F)F 312, Cl-H in Cl 431
  formed: C-Cl in FC(F)CCl 350, S-H in CS 360

c1ccc(CCCc2cccc(C3CC3)c2)cc1 + BrBr -> BrCCCc1ccccc1 + Brc1cccc(C2CC2)c1: ΔH -24 kJ/mol
  broken: C-C in c1ccc(CCCc2cccc(C3CC3)c2)cc1 431, Br-Br in BrBr 192
  formed: C-Br in BrCCCc1ccccc1 303, C-Br in Brc1cccc(C2CC2)c1 344

CN(CN)C(=O)CC(=O)O + C -> CC(=O)CC(=O)N(C)CN + O: ΔH 44 kJ/mol
  broken: C-O in CN(CN)C(=O)CC(=O)O 462, C-H in C 438
  formed: C-C in CC(=O)CC(=O)N(C)CN 360, O-H in O 496

O=c1cc(Oc2ccccc2)cc[nH]1 + Cl -> O=c1cc(Oc2ccccc2)c(Cl)c[nH]1 + [H][H]: ΔH 82 kJ/mol
  broken: C-H in O=c1cc(Oc2ccccc2)cc[nH]1 496, Cl-H in Cl 431
  formed: C-Cl in O=c1cc(Oc2ccccc2)c(Cl)c[nH]1 410, H-H in [H][H] 435

Cc1ccc(C=CC(O)C(F)F)cc1 + ClCl -> Cl + Cc1ccc(C=CC(O)C(F)F)c(Cl)c1: ΔH -118 kJ/mol
  broken: H-C in Cc1ccc(C=CC(O)C(F)F)cc1 472, Cl-Cl in ClCl 242
  formed: H-Cl in Cl 431, C-Cl in Cc1ccc(C=CC(O)C(F)F)c(Cl)c1 401

CC#CC1=CC(=O)OC1=O + F -> O=C1C=C(F)C(=O)O1 + C#CC: ΔH 91 kJ/mol
  broken: C-C in CC#CC1=CC(=O)OC1=O 612, F-H in F 570
  formed: C-F in O=C1C=C(F)C(=O)O1 533, C-H in C#CC 558